## Car of single atoms of C, H and S, C18H4S4, computed

Start (Å):
C (-4.57, 0.01, 0.01); C (-3.30, -0.03, -0.05); C (-1.92, 0.01, -0.01); C (-0.47, 0.02, -0.06); C (0.84, 0.02, 0.00); C (2.22, 0.12, -0.02); C (3.45, 0.01, -0.05); C (4.69, 0.31, -0.05); C (4.65, 1.64, -0.04); C (3.50, 1.75, -0.04); C (2.24, 1.94, -0.03); C (1.67, 3.16, -0.04); C (0.55, 3.65, -0.03); C (-0.82, 3.71, -0.03); C (-2.08, 3.41, -0.01); C (-2.63, 2.14, -0.02); C (-3.71, 1.82, -0.01); C (-4.56, 1.40, -0.06); S (-1.45, -1.32, 0.04); S (-4.06, -1.31, -0.05); S (-3.42, -2.46, -0.03); S (-2.13, -2.44, -0.06); H (4.01, -1.37, 0.14); H (1.53, -1.38, -0.03); H (2.10, -2.52, -0.08); H (3.36, -2.46, -0.13)

Relaxed: C18S4 and 2 H2 (hydrogen)
Energy released: 100.6 eV, ±2%

Relaxed positions (Å):
C (-3.92, 0.27, 0.40); C (-2.87, -0.62, 0.67); C (-1.55, -0.88, 0.76); C (-0.48, 0.02, 0.50); C (0.58, 0.60, 0.34); C (1.92, 1.05, 0.20); C (3.02, 0.22, 0.42); C (4.21, 0.60, 0.29); C (4.51, 1.86, -0.07); C (3.61, 2.72, -0.30); C (2.25, 2.43, -0.20); C (1.20, 3.33, -0.44); C (0.19, 4.00, -0.62); C (-1.07, 4.45, -0.74); C (-2.30, 4.36, -0.73); C (-3.52, 3.81, -0.58); C (-4.02, 2.69, -0.28); C (-4.29, 1.47, 0.06); S (-1.05, -2.51, 1.27); S (-4.42, -1.39, 0.87); S (-3.27, -4.60, 0.03); S (-1.66, -3.61, -0.41); H (4.64, -2.77, 0.28); H (1.28, -2.02, -1.05); H (1.48, -2.39, -1.67); H (5.21, -3.24, 0.29)

Heated to 2200 K, 1.5 ps at each temperature: C18S2, S2 and 2 H2 (hydrogen)

---

## Ladder of single atoms of O, O17

Start (Å):
O (0.03, 0.04, 0.07); O (-0.06, 1.36, -0.06); O (0.10, 2.69, 0.01); O (-0.07, 3.83, -0.10); O (0.05, 5.25, -0.08); O (0.03, 6.45, -0.05); O (-0.03, 7.68, 0.07); O (2.59, -0.10, 0.02); O (2.75, 1.30, 0.01); O (2.76, 2.54, -0.05); O (2.75, 3.90, -0.00); O (2.80, 5.17, -0.01); O (2.73, 6.45, 0.06); O (2.75, 7.91, -0.13); O (1.42, 1.45, -0.01); O (1.34, 4.04, -0.02); O (1.31, 6.47, 0.04)

Relaxed: 2 O4, O3 and 3 O2 (oxygen)
Energy released: 1176 kcal/mol, ±2%

Heated to 2200 K, 1.5 ps at each temperature: 2 O3, 4 O2 (oxygen) and 3 O